## Reaction energies, calculated (isolated molecules, 298.15 K, ±1.8 to 5 kJ/mol)

| reaction | type | ΔH (kJ/mol) |
| --- | --- | --- |
| C=CCCN=O + [H][H] (hydrogen) = CCCCN=O | hydrogenation of the C=C bond | -127 |
| C=CCCN=O + C (methane) = C=CC (propene) + CCN=O | exchange of groups with methane | 7 |
| C=CCCN=O + ClCl (chlorine) = C=CC(Cl)CN=O + Cl (hydrogen chloride) | chlorination of a saturated carbon | -119 |
| C=CCCN=O + Br (hydrogen bromide) = CC(Br)CCN=O | addition of hydrogen bromide to the C=C bond | -82 |
| C#CCC(=O)C=CC(O)c1ccc([N+](=O)[O-])cc1 + ClCl (chlorine) = C#CCC(=O)C=CC(O)(Cl)c1ccc([N+](=O)[O-])cc1 + Cl (hydrogen chloride) | chlorination of a saturated carbon | -130 |
| C#CCC(=O)C=CC(O)c1ccc([N+](=O)[O-])cc1 + [H][H] (hydrogen) = C#CCC(=O)CCC(O)c1ccc([N+](=O)[O-])cc1 | hydrogenation of the C=C bond | -129 |
| C#CCC(=O)C=CC(O)c1ccc([N+](=O)[O-])cc1 + O[N+](=O)[O-] (nitric acid) = C#CCC(=O)C=CC(O)c1ccc([N+](=O)[O-])c([N+](=O)[O-])c1 + O (water) | nitration of the aromatic ring with nitric acid | -80 |
| C#CCC(=O)C=CC(O)c1ccc([N+](=O)[O-])cc1 + ClCl (chlorine) = C#CC(Cl)C(=O)C=CC(O)c1ccc([N+](=O)[O-])cc1 + Cl (hydrogen chloride) | chlorination of a saturated carbon | -100 |
| C=C(C)c1cnco1 + O (water) = CC(C)(O)c1cnco1 | addition of water to the C=C bond | -37 |
| C=C(C)c1cnco1 + C (methane) = C=CC (propene) + Cc1cnco1 | exchange of groups with methane | 32 |
| C=C(C)c1cnco1 + O (water) = CC(CO)c1cnco1 | addition of water to the C=C bond | -19 |
| C=C(C)c1cnco1 + C=CC=C (1,3-butadiene) = CC1(c2cnco2)CC=CCC1 | Diels-Alder reaction with 1,3-butadiene | -153 |
| CCOCc1cnc2c(Cl)cc(Br)c(S)c2n1 + ClCl (chlorine) = CCOCc1nc2c(S)c(Br)cc(Cl)c2nc1Cl + Cl (hydrogen chloride) | chlorination of the aromatic ring | -120 |
| CCOCc1cnc2c(Cl)cc(Br)c(S)c2n1 + O[N+](=O)[O-] (nitric acid) = CCOCc1cnc2c(Cl)c([N+](=O)[O-])c(Br)c(S)c2n1 + O (water) | nitration of the aromatic ring with nitric acid | -82 |
| CCOCc1cnc2c(Cl)cc(Br)c(S)c2n1 + Cl (hydrogen chloride) = CCOCc1cnc2c(Cl)cc(Cl)c(S)c2n1 + Br (hydrogen bromide) | exchange of bromine for chlorine | 5 |
| CCOCc1cnc2c(Cl)cc(Br)c(S)c2n1 + C (methane) = CC (ethane) + COCc1cnc2c(Cl)cc(Br)c(S)c2n1 | exchange of groups with methane | 25 |
| CC(C)(C)c1ncc(C(N)=O)cn1 + ClCl (chlorine) = CC(C)(CCl)c1ncc(C(N)=O)cn1 + Cl (hydrogen chloride) | chlorination of a saturated carbon | -123 |
| CC(C)(C)c1ncc(C(N)=O)cn1 + C (methane) = CC (ethane) + CC(C)c1ncc(C(N)=O)cn1 | exchange of groups with methane | 17 |
| CC(C)(C)c1ncc(C(N)=O)cn1 + O[N+](=O)[O-] (nitric acid) = CC(C)(C)c1ncc(C(N)=O)c([N+](=O)[O-])n1 + O (water) | nitration of the aromatic ring with nitric acid | -105 |
| CC(C)(C)c1ncc(C(N)=O)cn1 + O (water) = CC(C)(C)c1ncc(C(=O)O)cn1 + N (ammonia) | hydrolysis of the C(=O)-N bond | 0 |
| CP(C)c1cnccn1 + ClCl (chlorine) = CP(CCl)c1cnccn1 + Cl (hydrogen chloride) | chlorination of a saturated carbon | -112 |
| CP(C)c1cnccn1 + ClCl (chlorine) = CP(C)c1cnc(Cl)cn1 + Cl (hydrogen chloride) | chlorination of the aromatic ring | -126 |
| CP(C)c1cnccn1 + O[N+](=O)[O-] (nitric acid) = CP(C)c1cncc([N+](=O)[O-])n1 + O (water) | nitration of the aromatic ring with nitric acid | -113 |
| CP(C)c1cnccn1 + O[N+](=O)[O-] (nitric acid) = CP(C)c1cnc([N+](=O)[O-])cn1 + O (water) | nitration of the aromatic ring with nitric acid | -110 |
| C1COCOC1 + ClCl (chlorine) = ClC1COCOC1 + Cl (hydrogen chloride) | chlorination of a saturated carbon | -118 |
| C1COCOC1 + ClCl (chlorine) = ClC1CCOCO1 + Cl (hydrogen chloride) | chlorination of a saturated carbon | -140 |
| CC(C=O)CCC(F)(F)F + CN (methylamine) = CN=CC(C)CCC(F)(F)F + O (water) | imine formation with methylamine | -23 |
| CC(C=O)CCC(F)(F)F + ClCl (chlorine) = O=CC(CCl)CCC(F)(F)F + Cl (hydrogen chloride) | chlorination of a saturated carbon | -112 |
| CC(C=O)CCC(F)(F)F + NO (hydroxylamine) = CC(C=NO)CCC(F)(F)F + O (water) | oxime formation | -55 |
| CC(C=O)CCC(F)(F)F + OO (hydrogen peroxide) = CC(CCC(F)(F)F)C(=O)O + O (water) | oxidation of the C(=O)-H group with hydrogen peroxide | -371 |
| Brc1nc(Cc2ccccc2)co1 + ClCl (chlorine) = Clc1cccc(Cc2coc(Br)n2)c1 + Cl (hydrogen chloride) | chlorination of the aromatic ring | -124 |
| Brc1nc(Cc2ccccc2)co1 + ClCl (chlorine) = ClC(c1ccccc1)c1coc(Br)n1 + Cl (hydrogen chloride) | chlorination of a saturated carbon | -115 |
| Brc1nc(Cc2ccccc2)co1 + O[N+](=O)[O-] (nitric acid) = O=[N+]([O-])c1ccccc1Cc1coc(Br)n1 + O (water) | nitration of the aromatic ring with nitric acid | -122 |
| Brc1nc(Cc2ccccc2)co1 + ClCl (chlorine) = Clc1oc(Br)nc1Cc1ccccc1 + Cl (hydrogen chloride) | chlorination of the aromatic ring | -108 |
| C#CCN=CCCO + ClCl (chlorine) = C#CCN=CC(Cl)CO + Cl (hydrogen chloride) | chlorination of a saturated carbon | -121 |
| C#CCN=CCCO + C (methane) = C#CCN=C + CCCO (1-propanol) | exchange of groups with methane | 48 |
| C#CCN=CCCO = C#CCN=CCC=O + [H][H] (hydrogen) | loss of hydrogen from the alcohol | 87 |
| C#CCN=CCCO + C (methane) = C#CC (propyne) + CN=CCCO | exchange of groups with methane | 1 |
| C=CCCOS(=O)(=O)c1ccccc1 + ClCl (chlorine) = C=CCCOS(=O)(=O)c1cccc(Cl)c1 + Cl (hydrogen chloride) | chlorination of the aromatic ring | -118 |
| C=CCCOS(=O)(=O)c1ccccc1 + [H][H] (hydrogen) = CCCCOS(=O)(=O)c1ccccc1 | hydrogenation of the C=C bond | -130 |
| C=CCCOS(=O)(=O)c1ccccc1 + O (water) = O=S(=O)(OCCCCO)c1ccccc1 | addition of water to the C=C bond | -41 |
| C=CCCOS(=O)(=O)c1ccccc1 + ClCl (chlorine) = C=CCCOS(=O)(=O)c1ccccc1Cl + Cl (hydrogen chloride) | chlorination of the aromatic ring | -103 |
| CC(=O)Oc1ccc2ccc(C(C)C)cc2n1 + C (methane) = CC (ethane) + CCc1ccc2ccc(OC(C)=O)nc2c1 | exchange of groups with methane | 16 |
| CC(=O)Oc1ccc2ccc(C(C)C)cc2n1 + ClCl (chlorine) = CC(=O)Oc1nc2cc(C(C)C)ccc2cc1Cl + Cl (hydrogen chloride) | chlorination of the aromatic ring | -115 |
| CC(=O)Oc1ccc2ccc(C(C)C)cc2n1 + ClCl (chlorine) = CC(=O)Oc1cc(Cl)c2ccc(C(C)C)cc2n1 + Cl (hydrogen chloride) | chlorination of the aromatic ring | -121 |
| CC(=O)Oc1ccc2ccc(C(C)C)cc2n1 + ClCl (chlorine) = CC(=O)Oc1ccc2ccc(C(C)CCl)cc2n1 + Cl (hydrogen chloride) | chlorination of a saturated carbon | -119 |